# Reaction energies, calculated (gas phase, 298.15 K, machine-learned potential, ±3 kJ/mol)

| reaction | type | heat of reaction (kJ/mol) | ΔG (kJ/mol) |
| --- | --- | --- | --- |
| O=C(O)CNC(F)(F)F + methane (C) -> CCNC(F)(F)F + formic acid (O=CO) | exchange of groups with methane | 32 | 23 |
| O=C(O)CNC(F)(F)F + chlorine (ClCl) -> O=C(O)C(Cl)NC(F)(F)F + hydrogen chloride (Cl) | chlorination of a saturated carbon | -104 | -101 |
| O=C(O)CNC(F)(F)F -> CNC(F)(F)F + carbon dioxide (O=C=O) | loss of carbon dioxide | -30 | -74 |
| O=C(O)CNC(F)(F)F + methane (C) -> acetic acid (CC(=O)O) + CNC(F)(F)F | exchange of groups with methane | 8 | -3 |
| O=C(O)CNC(F)(F)F + methanol (CO) -> COC(=O)CNC(F)(F)F + water (O) | esterification with methanol | -22 | -17 |
| O=C(O)CNC(F)(F)F + methylamine (CN) -> CNC(=O)CNC(F)(F)F + water (O) | condensation of the acid with methylamine | -31 | -28 |
| O=C(O)CNC1CC1 + methane (C) -> acetic acid (CC(=O)O) + CNC1CC1 | exchange of groups with methane | 17 | 6 |
| O=C(O)CNC1CC1 + chlorine (ClCl) -> O=C(O)C(Cl)NC1CC1 + hydrogen chloride (Cl) | chlorination of a saturated carbon | -131 | -128 |
| O=C(O)CNC1CC1 + chlorine (ClCl) -> O=C(O)CNC1(Cl)CC1 + hydrogen chloride (Cl) | chlorination of a saturated carbon | -136 | -133 |
| O=C(O)CNC1CC1 + hydrogen ([H][H]) -> CC(C)NCC(=O)O | opening of the three-membered ring with hydrogen | -159 | -123 |
| O=C(O)CNC1CC1 -> CNC1CC1 + carbon dioxide (O=C=O) | loss of carbon dioxide | -21 | -65 |
| O=C(O)CNC1CC1 + hydrogen ([H][H]) -> CCCNCC(=O)O | opening of the three-membered ring with hydrogen | -147 | -114 |
| O=C(O)CNC1CC1 + methane (C) -> CCNC1CC1 + formic acid (O=CO) | exchange of groups with methane | 40 | 32 |
| O=C(O)CNC1CC1 + methanol (CO) -> COC(=O)CNC1CC1 + water (O) | esterification with methanol | -17 | -12 |
| O=C(O)CNC1CCC1 + chlorine (ClCl) -> O=C(O)CNC1CCC1Cl + hydrogen chloride (Cl) | chlorination of a saturated carbon | -140 | -137 |
| O=C(O)CNC1CCC1 + chlorine (ClCl) -> O=C(O)CNC1CC(Cl)C1 + hydrogen chloride (Cl) | chlorination of a saturated carbon | -127 | -126 |
| O=C(O)CNC1CCC1 + methane (C) -> CCNC1CCC1 + formic acid (O=CO) | exchange of groups with methane | 39 | 29 |
| O=C(O)CNC1CCC1 + methylamine (CN) -> CNC(=O)CNC1CCC1 + water (O) | condensation of the acid with methylamine | -36 | -34 |
| O=C(O)CNC1CCC1 -> CNC1CCC1 + carbon dioxide (O=C=O) | loss of carbon dioxide | -22 | -68 |
| O=C(O)CNC1CCC1 + methanol (CO) -> COC(=O)CNC1CCC1 + water (O) | esterification with methanol | -19 | -15 |
| O=C(O)CNC1CCC1 + hydrogen ([H][H]) -> CCC(C)NCC(=O)O | opening of the four-membered ring with hydrogen | -145 | -113 |
| O=C(O)CNC1CCC1 + hydrogen ([H][H]) -> CCCCNCC(=O)O | opening of the four-membered ring with hydrogen | -134 | -102 |
| O=C(O)CNC1CO1 + methanol (CO) -> COC(=O)CNC1CO1 + water (O) | esterification with methanol | -17 | -12 |
| O=C(O)CNC1CO1 + methane (C) -> acetic acid (CC(=O)O) + CNC1CO1 | exchange of groups with methane | 11 | 1 |
| O=C(O)CNC1CO1 + chlorine (ClCl) -> O=C(O)CNC1(Cl)CO1 + hydrogen chloride (Cl) | chlorination of a saturated carbon | -130 | -126 |
| O=C(O)CNC1CO1 + methane (C) -> CCNC1CO1 + formic acid (O=CO) | exchange of groups with methane | 34 | 27 |
| O=C(O)CNC1CO1 + chlorine (ClCl) -> O=C(O)CNC1OC1Cl + hydrogen chloride (Cl) | chlorination of a saturated carbon | -130 | -127 |
| O=C(O)CNC1CO1 + water (O) -> O=C(O)CNC(O)CO | opening of the epoxide with water | -93 | -45 |
| O=C(O)CNC1CO1 + methylamine (CN) -> CNC(=O)CNC1CO1 + water (O) | condensation of the acid with methylamine | -38 | -33 |
| O=C(O)CNC1CO1 -> CNC1CO1 + carbon dioxide (O=C=O) | loss of carbon dioxide | -27 | -71 |
| O=C(O)CNCC(=O)O + chlorine (ClCl) -> O=C(O)CNC(Cl)C(=O)O + hydrogen chloride (Cl) | chlorination of a saturated carbon | -130 | -128 |
| O=C(O)CNCC(=O)O -> CNCC(=O)O + carbon dioxide (O=C=O) | loss of carbon dioxide | -30 | -73 |
| O=C(O)CNCC(=O)O + methanol (CO) -> COC(=O)CNCC(=O)O + water (O) | esterification with methanol | -24 | -19 |
| O=C(O)CNCC(=O)O + methane (C) -> CCNCC(=O)O + formic acid (O=CO) | exchange of groups with methane | 31 | 23 |
| O=C(O)CNCC(=O)O + methylamine (CN) -> CNC(=O)CNCC(=O)O + water (O) | condensation of the acid with methylamine | -38 | -36 |
| O=C(O)CNCC(=O)O + methane (C) -> acetic acid (CC(=O)O) + CNCC(=O)O | exchange of groups with methane | 8 | -2 |
| O=C(O)CNCCO -> C=CNCC(=O)O + water (O) | loss of water | 19 | -31 |
| O=C(O)CNCCO + methylamine (CN) -> CNC(=O)CNCCO + water (O) | condensation of the acid with methylamine | -30 | -30 |
| O=C(O)CNCCO + methanol (CO) -> COC(=O)CNCCO + water (O) | esterification with methanol | -22 | -17 |
| O=C(O)CNCCO + methane (C) -> CCNCC(=O)O + methanol (CO) | exchange of groups with methane | 31 | 20 |
| O=C(O)CNCCO + chlorine (ClCl) -> O=C(O)CNC(Cl)CO + hydrogen chloride (Cl) | chlorination of a saturated carbon | -142 | -142 |
| O=C(O)CNCCO + chlorine (ClCl) -> O=C(O)C(Cl)NCCO + hydrogen chloride (Cl) | chlorination of a saturated carbon | -128 | -129 |
| O=C(O)CNCCO -> CNCCO + carbon dioxide (O=C=O) | loss of carbon dioxide | -22 | -69 |
| O=C(O)CNCCO + methane (C) -> CCNCCO + formic acid (O=CO) | exchange of groups with methane | 39 | 27 |